Geometry of CC(=O)O/C=C(\O)CCCO, C7H12O4 (calculated, isolated molecules, Å, at the energy minimum)

23
C7H12O4
O 0.20 1.62 -1.23
C -1.72 -1.53 -0.64
H -0.67 -0.81 2.14
C 1.78 1.86 0.59
H -3.00 -2.30 -2.14
H -2.95 -3.27 -0.64
O -1.05 -1.96 0.44
H 2.18 2.63 1.26
O 1.24 -0.84 -0.59
C -0.30 -1.02 1.15
H -1.59 -3.32 -1.76
H -0.60 1.10 -1.07
H 0.67 3.42 -0.39
C 0.80 -0.47 0.64
C 1.58 0.57 1.39
H 2.56 0.16 1.65
H 2.53 1.71 -0.19
H 1.21 -0.04 -1.14
O -1.78 -0.38 -0.99
C 0.52 2.39 -0.07
H 1.06 0.79 2.32
H -0.32 2.38 0.63
C -2.37 -2.68 -1.35

Rotational constants (GHz): 2.028, 0.733, 0.622